Dissociation curves (computed, gas phase, molecules kept rigid in the shapes that they have in contact, zero with the same shapes far apart, ±0.1 kcal/mol)

**O=C(S)C(=O)S and methane (C), S···C**

distance (Å)	energy (kcal/mol)
3.61	-0.9
3.81	-1.6
4.01	-1.8
4.21	-1.7
4.41	-1.5
4.71	-1.2
5.01	-0.9
5.51	-0.5
6.01	-0.3
7.01	-0.1
8.01	-0.1
10.01	0.0

**CO[SiH2]C(C)C and dimethylamine (CNC), O···H**

distance (Å)	energy (kcal/mol)
1.70	-1.8
1.90	-4.3
2.10	-4.8
2.30	-4.5
2.50	-3.9
2.80	-3.0
3.10	-2.2
3.60	-1.3
4.10	-0.8
5.10	-0.3
6.10	-0.1
8.10	0.0

**N=CCCF and methanethiol (CS), C···S**

distance (Å)	energy (kcal/mol)
3.14	-1.9
3.34	-3.5
3.54	-3.8
3.74	-3.6
3.94	-3.2
4.24	-2.5
4.54	-1.8
5.04	-1.1
5.54	-0.7
6.54	-0.3
7.54	-0.2
9.54	-0.1